Reaction energies (computed, gas phase, 298.15 K, ±0.6 kcal/mol)

reaction: heat of reaction (kcal/mol) | Gibbs energy of reaction (kcal/mol)
O=CN1CCC(S)CC1 + OO = O=C(O)N1CCC(S)CC1 + O: -82.0 | -80.6
O=CN1CCC(S)CC1 + ClCl = O=CN1CCC(S)C(Cl)C1 + Cl: -30.3 | -29.6
O=CN1CCC(S)CC1 + ClCl = O=CN1CCC(S)CC1Cl + Cl: -31.8 | -31.1
CC(C)(C)C[SiH2]N + ClCl = CC(C)(C)C(Cl)[SiH2]N + Cl: -29.5 | -28.9
CC(C)(C)C[SiH2]N + C = CC + CC(C)C[SiH2]N: 4.8 | 2.9
CC(C)(C)C[SiH2]N + C = CC(C)(C)C + C[SiH2]N: -1.4 | -2.4
CC(C)(C)C[SiH2]N + ClCl = CC(C)(CCl)C[SiH2]N + Cl: -30.6 | -29.6